Electron affinities of radicals (calculated, gas phase, 298.15 K, machine-learned potential, ±0.5 kcal/mol)

radical: anion; electron affinity (kcal/mol)
- CS[C]1CC(C2CC2)CCC1=O: CS[C-]1CC(C2CC2)CCC1=O; 39.8
- CSC1CC(C2CC2)C[CH]C1=O: CSC1CC(C2CC2)C[CH-]C1=O; 42.3
- [O]C=CC(=O)CC1CC1: O=C(C=C[O-])CC1CC1; 68.2
- O=C([CH]C1CC1)C=CO: O=C(C=CO)[CH-]C1CC1; 47.2
- COC(=O)[C](N)C(=O)OCOC(C)=O: COC(=O)[C-](N)C(=O)OCOC(C)=O; 45.9
- COC(=O)C([NH])C(=O)OCOC(C)=O: COC(=O)C([NH-])C(=O)OCOC(C)=O; 40.1
- [CH2]C(=O)OCOC(=O)C(N)C(=O)OC: [CH2-]C(=O)OCOC(=O)C(N)C(=O)OC; 55.6
- CC(C)c1cncc(C([O])=O)c1: CC(C)c1cncc(C(=O)[O-])c1; 87.9
- C[Si](C)(C)C([O])C=CCO: C[Si](C)(C)C([O-])C=CCO; 54.7